Relaxed molecules: calculated positions (Å); atoms in no particular order

25
C8H12F2O2S
H 0.151 1.950 3.719
H 0.040 1.457 -2.835
H 1.581 2.583 2.835
C 1.228 1.873 3.582
H 0.845 -0.900 -1.083
H 1.748 2.025 4.523
O -0.900 0.184 -0.822
H -0.597 -1.261 2.260
H -1.338 -1.708 -0.108
C -1.807 -1.434 -2.929
H 0.924 0.973 0.802
C 0.076 -0.380 -1.667
F 1.649 0.349 -3.252
C -1.284 -0.672 0.239
F 1.447 1.528 -1.429
H -2.173 -2.106 -3.689
H 0.217 -1.872 -3.281
C -0.390 -0.584 1.435
H -2.531 -0.870 -2.357
S 1.608 0.201 3.037
O 0.930 -0.721 3.979
C -0.503 -1.307 -2.702
C 0.622 0.268 1.564
C 0.752 0.799 -2.341
H -2.296 -0.378 0.522

Bonds of each atom but hydrogen, with their lengths:
C4: H1 1.088, H3 1.089, H6 1.086, S20 1.799
O7: C12 1.409, C14 1.416
C10: H16 1.078, H19 1.081, C22 1.330
C12: H5 1.097, O7 1.409, C22 1.505, C24 1.517
F13: C24 1.355
C14: O7 1.416, H9 1.094, C18 1.496, H25 1.091
F15: C24 1.359
C18: H8 1.087, C14 1.496, C23 1.329
S20: C4 1.799, O21 1.482, C23 1.774
O21: S20 1.482
C22: C10 1.330, C12 1.505, H17 1.083
C23: H11 1.081, C18 1.329, S20 1.774
C24: H2 1.088, C12 1.517, F13 1.355, F15 1.359

Double bonds: C10=C22, C18=C23, S20=O21

SMILES: C=C[C@H](OC/C=C/[S@@](C)=O)C(F)F

Atoms in the order of the SMILES: C10, C22, C12, O7, C14, C18, C23, S20, C4, O21, C24, F13, F15


18
C6H11F
H 0.211 1.091 -2.365
H -0.253 -2.526 2.088
H -0.034 2.450 0.345
C 0.911 -0.710 0.404
H 2.000 1.059 0.471
F -0.663 2.884 -2.124
H 1.258 2.404 -1.791
C 1.041 0.611 0.239
C -0.963 -1.973 1.475
H -1.007 1.101 -0.216
H 1.769 -1.253 0.787
H -1.042 -0.973 -0.433
H -1.295 -1.109 2.049
C -0.016 1.548 -0.267
H -1.824 -2.616 1.293
C -0.319 -1.529 0.162
H -0.047 -2.411 -0.421
C 0.272 1.950 -1.698

Bonds of each atom but hydrogen, with their lengths:
C4: C8 1.338, H11 1.085, C16 1.497
F6: C18 1.389
C8: C4 1.338, H5 1.084, C14 1.500
C9: H2 1.089, H13 1.089, H15 1.090, C16 1.528
C14: H3 1.090, C8 1.500, H10 1.088, C18 1.514
C16: C4 1.497, C9 1.528, H12 1.089, H17 1.092
C18: H1 1.089, F6 1.389, H7 1.089, C14 1.514

Double bond: C4=C8

SMILES: CC/C=C\CCF

Atoms in the order of the SMILES: C9, C16, C4, C8, C14, C18, F6


27
C10H15NO
H -0.365 0.239 -2.671
H 0.299 1.733 -0.795
H 1.078 0.594 1.771
H -0.151 -0.954 3.264
H 1.131 1.109 -2.967
O 0.752 -1.429 0.238
C -0.821 1.675 1.750
H 1.337 -2.981 -3.301
H -1.715 1.677 1.125
C -1.323 -0.453 -0.362
H -0.420 1.458 3.892
C -0.722 -0.296 2.616
H 1.794 0.827 -0.573
H 2.456 -0.991 -2.483
C 0.680 0.317 -2.365
C 0.780 -2.077 -3.101
C 0.039 0.421 1.483
N -2.400 -0.634 -0.743
C 1.385 -0.973 -2.658
H -0.288 -2.097 -3.278
C -1.130 1.095 3.150
C 0.755 0.746 -0.898
H 0.837 -1.832 -0.635
C 0.068 -0.199 0.097
H -2.139 1.216 3.532
H -0.336 2.647 1.689
H -1.584 -0.836 2.223

Bonds of each atom but hydrogen, with their lengths:
O6: H23 0.965, C24 1.414
C7: H9 1.091, C17 1.544, C21 1.547, H26 1.088
C10: N18 1.157, C24 1.487
C12: H4 1.086, C17 1.542, C21 1.545, H27 1.090
C15: H1 1.092, H5 1.092, C19 1.499, C22 1.530
C16: H8 1.080, C19 1.335, H20 1.083
C17: H3 1.092, C7 1.544, C12 1.542, C24 1.519
N18: C10 1.157
C19: H14 1.085, C15 1.499, C16 1.335
C21: C7 1.547, H11 1.089, C12 1.545, H25 1.086
C22: H2 1.092, H13 1.092, C15 1.530, C24 1.535
C24: O6 1.414, C10 1.487, C17 1.519, C22 1.535

Double bond: C16=C19
Triple bond: C10#N18

SMILES: C=CCC[C@](O)(C#N)C1CCC1

Atoms in the order of the SMILES: C16, C19, C15, C22, C24, O6, C10, N18, C17, C7, C21, C12


22
C9H12O
H 1.493 1.884 0.321
C 0.020 1.689 1.938
H -0.492 0.885 2.445
C -0.804 -1.688 -1.383
H -1.238 0.414 -1.071
H -2.831 -1.336 -1.982
C -1.900 -1.697 -2.421
C -0.638 2.261 0.716
O -0.215 -2.710 -1.087
H 3.250 -1.350 1.592
C 2.486 -0.630 1.337
C 1.536 -0.938 0.445
C 0.567 1.381 0.566
H 2.518 0.328 1.836
C 0.477 -0.011 0.043
C -0.538 -0.359 -0.782
H 0.590 2.347 2.576
H -1.602 1.860 0.442
H -2.037 -2.704 -2.801
H -1.646 -1.022 -3.238
H -0.512 3.314 0.516
H 1.518 -1.916 -0.010

Bonds of each atom but hydrogen, with their lengths:
C2: H3 1.080, C8 1.501, C13 1.509, H17 1.079
C4: C7 1.510, O9 1.216, C16 1.483
C7: C4 1.510, H6 1.091, H19 1.085, H20 1.090
C8: C2 1.501, C13 1.500, H18 1.079, H21 1.079
O9: C4 1.216
C11: H10 1.080, C12 1.339, H14 1.081
C12: C11 1.339, C15 1.464, H22 1.079
C13: H1 1.082, C2 1.509, C8 1.500, C15 1.490
C15: C12 1.464, C13 1.490, C16 1.353
C16: C4 1.483, H5 1.082, C15 1.353

Double bonds: C4=O9, C11=C12, C15=C16

SMILES: C=C/C(=C\C(C)=O)C1CC1

Atoms in the order of the SMILES: C11, C12, C15, C16, C4, C7, O9, C13, C8, C2


13
C3H2F3N3O2
F 1.072 2.645 -0.659
N -0.993 -1.184 1.561
N -1.886 -2.059 1.472
C 0.832 1.519 -1.343
N -2.700 -2.829 1.483
O -0.661 -1.461 -0.727
C -0.379 -0.927 0.308
H 1.473 -0.310 1.151
O 1.336 0.440 -0.720
F 1.403 1.619 -2.523
C 0.706 0.110 0.503
H 0.290 0.987 0.997
F -0.491 1.449 -1.503

Bonds of each atom but hydrogen, with their lengths:
F1: C4 1.339
N2: N3 1.253, C7 1.419
N3: N2 1.253, N5 1.121
C4: F1 1.339, O9 1.344, F10 1.315, F13 1.334
N5: N3 1.121
O6: C7 1.198
C7: N2 1.419, O6 1.198, C11 1.513
O9: C4 1.344, C11 1.415
F10: C4 1.315
C11: C7 1.513, H8 1.088, O9 1.415, H12 1.089
F13: C4 1.334

Double bonds: N2=N3, N3=N5, O6=C7

SMILES: [N-]=[N+]=NC(=O)COC(F)(F)F

Atoms in the order of the SMILES: N5, N3, N2, C7, O6, C11, O9, C4, F1, F13, F10


21
C9H9N3
C 0.169 -1.108 -1.876
H 1.917 0.170 -2.263
H 1.746 1.569 -0.281
H 1.602 -0.292 1.709
C -0.275 -0.416 2.742
C 0.849 1.023 -0.546
H 0.135 -0.948 3.590
C -0.007 0.630 0.605
N 1.505 -3.067 -0.761
C 0.897 -2.218 -1.259
H -0.019 -1.346 -2.923
H -0.793 -0.995 -1.380
H 0.673 2.141 -2.261
H -1.841 1.416 -0.186
C -2.106 0.487 1.742
N -1.586 -0.161 2.786
N 0.168 1.402 -1.790
C 0.549 -0.046 1.688
H -3.169 0.689 1.791
C -1.370 0.898 0.636
C 0.957 0.173 -1.760

Bonds of each atom but hydrogen, with their lengths:
C1: C10 1.464, H11 1.090, H12 1.088, C21 1.508
C5: H7 1.082, N16 1.336, C18 1.388
C6: H3 1.083, C8 1.487, N17 1.468, C21 1.486
C8: C6 1.487, C18 1.392, C20 1.389
N9: C10 1.157
C10: C1 1.464, N9 1.157
C15: N16 1.334, H19 1.083, C20 1.391
N16: C5 1.336, C15 1.334
N17: C6 1.468, H13 1.011, C21 1.461
C18: H4 1.082, C5 1.388, C8 1.392
C20: C8 1.389, H14 1.080, C15 1.391
C21: C1 1.508, H2 1.084, C6 1.486, N17 1.461

Triple bond: N9#C10
Aromatic bonds: C5:N16, C5:C18, C8:C18, C8:C20, C15:N16, C15:C20

SMILES: N#CC[C@H]1N[C@H]1c1ccncc1

Atoms in the order of the SMILES: N9, C10, C1, C21, N17, C6, C8, C18, C5, N16, C15, C20


27
C10H14N2O
C -0.924 -1.668 0.636
H -1.503 2.746 1.974
C 1.435 1.098 1.736
H 0.122 -2.934 -4.197
H 0.476 4.299 2.059
H 2.105 3.634 2.188
N 0.890 -2.081 -1.303
H 1.448 -2.134 -2.153
C -0.799 -1.522 -3.040
C -0.398 -0.349 1.120
H 0.016 -1.476 -4.911
C 0.560 2.153 1.983
H 2.499 1.247 1.873
H -2.341 0.554 1.224
H -1.776 -2.003 -3.132
C 1.066 3.481 2.470
C 0.965 -0.140 1.308
O -1.291 -1.608 -0.756
H 1.655 -0.943 1.091
C -0.805 1.939 1.790
H -0.967 -0.449 -3.134
H -0.195 -2.460 0.779
H -1.852 -1.920 1.143
C -0.289 -1.771 -1.641
H 1.003 3.545 3.557
C -1.278 0.703 1.368
N 0.181 -1.938 -4.030

Bonds of each atom but hydrogen, with their lengths:
C1: C10 1.500, O18 1.441, H22 1.086, H23 1.087
C3: C12 1.393, H13 1.083, C17 1.392
N7: H8 1.018, C24 1.265
C9: H15 1.093, H21 1.090, C24 1.510, N27 1.454
C10: C1 1.500, C17 1.392, C26 1.394
C12: C3 1.393, C16 1.502, C20 1.395
C16: H5 1.089, H6 1.087, C12 1.502, H25 1.091
C17: C3 1.392, C10 1.392, H19 1.081
O18: C1 1.441, C24 1.347
C20: H2 1.083, C12 1.395, C26 1.389
C24: N7 1.265, C9 1.510, O18 1.347
C26: C10 1.394, H14 1.083, C20 1.389
N27: H4 1.012, C9 1.454, H11 1.008

Double bond: N7=C24
Aromatic bonds: C3:C12, C3:C17, C10:C17, C10:C26, C12:C20, C20:C26

SMILES: Cc1ccc(COC(=N)CN)cc1

Atoms in the order of the SMILES: C16, C12, C20, C26, C10, C1, O18, C24, N7, C9, N27, C17, C3


29
C12H12ClNO3
H 0.145 1.906 3.116
H -1.057 0.063 2.207
O 0.062 -1.939 0.986
H -2.479 -1.575 -2.954
C 0.901 -2.559 1.862
O -3.168 -0.064 -4.667
H 2.510 -2.708 3.151
H 1.414 -0.490 0.470
H -0.923 2.389 -2.697
C 0.586 1.348 2.299
N -2.471 0.793 -4.145
H -1.258 -2.197 -0.868
C -0.085 0.310 1.797
H 2.263 -1.020 2.449
H 2.326 1.258 1.018
C -1.752 0.431 -2.917
C 0.343 -0.586 0.668
C -0.320 1.046 -1.117
Cl 3.109 1.711 3.187
H 0.605 -3.591 1.979
C -1.187 -1.196 -1.265
C 1.920 1.829 1.846
C -0.984 1.396 -2.283
H 0.266 1.793 -0.600
C 1.948 -2.050 2.507
O -2.327 1.930 -4.570
C -0.413 -0.248 -0.602
H 1.890 2.880 1.571
C -1.867 -0.859 -2.429

Bonds of each atom but hydrogen, with their lengths:
O3: C5 1.362, C17 1.418
C5: O3 1.362, H20 1.080, C25 1.331
O6: N11 1.222
C10: H1 1.083, C13 1.334, C22 1.489
N11: O6 1.222, C16 1.468, O26 1.222
C13: H2 1.083, C10 1.334, C17 1.504
C16: N11 1.468, C23 1.387, C29 1.384
C17: O3 1.418, H8 1.093, C13 1.504, C27 1.516
C18: C23 1.387, H24 1.081, C27 1.396
Cl19: C22 1.796
C21: H12 1.079, C27 1.392, C29 1.390
C22: C10 1.489, H15 1.085, Cl19 1.796, H28 1.087
C23: H9 1.078, C16 1.387, C18 1.387
C25: C5 1.331, H7 1.079, H14 1.079
O26: N11 1.222
C27: C17 1.516, C18 1.396, C21 1.392
C29: H4 1.078, C16 1.384, C21 1.390

Double bonds: C5=C25, C10=C13, N11=O26
Aromatic bonds: C16:C23, C16:C29, C18:C23, C18:C27, C21:C27, C21:C29

SMILES: C=CO[C@H](/C=C\CCl)c1ccc([N+](=O)[O-])cc1

Atoms in the order of the SMILES: C25, C5, O3, C17, C13, C10, C22, Cl19, C27, C21, C29, C16, N11, O26, O6, C23, C18